## Tautomers, calculated (isolated molecules, 298.15 K, machine-learned potential, ±2 kJ/mol)

| tautomer A | tautomer B | ΔH (A to B) (kJ/mol) | ΔG (A to B) (kJ/mol) |
| --- | --- | --- | --- |
| NCCS(=O)(=O)NC=C(N)O | NCCS(=O)(=O)NCC(N)=O | -88.1 | -86.8 |
| N=C(O)CNS(=O)(=O)CCN | NCCS(=O)(=O)NCC(N)=O | -64.5 | -63.4 |
| [N-]=[N+]=NC(O)=CCN | [N-]=[N+]=NC(=O)CCN | -64.1 | -66.2 |